Electron affinities of radicals, computed (isolated molecules, 298.15 K, ±0.5 kcal/mol)

radical: anion, electron affinity (kcal/mol)
- NC(=O)[C](O)C(O)C=O: NC(=O)[C-](O)C(O)C=O, 37.4
- NCC(O)[C](O)C=O: NCC(O)[C-](O)C=O, 39.4
- O=C([CH]O)CCl: O=C([CH-]O)CCl, 42.0
- C=C(C)C(O)[C](O)C=O: C=C(C)C(O)[C-](O)C=O, 42.2
- CP(C)C(O)[C](O)C=O: CP(C)C(O)[C-](O)C=O, 42.6
- C=CC(O)[C](O)C=O: C=CC(O)[C-](O)C=O, 42.7
- COC(O)[C](O)C=O: COC(O)[C-](O)C=O, 43.7
- NC(=O)C(O)[C](O)C=O: NC(=O)C(O)[C-](O)C=O, 45.1
- O=C([CH]O)C(O)CF: O=C([CH-]O)C(O)CF, 45.8
- CSC(O)[C](O)C=O: CSC(O)[C-](O)C=O, 46.8
- O=C(C[SiH3])[C](O)S: O=C(C[SiH3])[C-](O)S, 47.6
- O=C([CH]O)C[N+](=O)[O-]: O=C([CH-]O)C[N+](=O)[O-], 49.4
- O=C(CO)[C](O)CF: O=C(CO)[C-](O)CF, 50.9
- O=C([CH]Cl)CO: O=C([CH-]Cl)CO, 55.6
- O=CC(O)C(=O)[CH]F: O=CC(O)C(=O)[CH-]F, 58.8
- O=C[C](O)C(=O)CF: O=C[C-](O)C(=O)CF, 60.2
- [O]CC(=O)CCl: O=C(C[O-])CCl, 62.2
- CP(C)C([O])C(O)C=O: CP(C)C([O-])C(O)C=O, 65.6
- NCC(O)C([O])C=O: NCC(O)C([O-])C=O, 67.3
- O=C(C[SiH3])C(O)[S]: O=C(C[SiH3])C(O)[S-], 67.6
- O=C([CH][SiH3])C(O)S: O=C([CH-][SiH3])C(O)S, 68.1
- [O]CC(=O)C[N+](=O)[O-]: O=C(C[O-])C[N+](=O)[O-], 70.2
- NCC([O])C(O)C=O: NCC([O-])C(O)C=O, 71.2
- C=CC([O])C(O)C=O: C=CC([O-])C(O)C=O, 71.5
- COC([O])C(O)C=O: COC([O-])C(O)C=O, 71.6
- CSC([O])C(O)C=O: CSC([O-])C(O)C=O, 72.3
- C=C(C)C(O)C([O])C=O: C=C(C)C(O)C([O-])C=O, 72.7
- CSC(O)C([O])C=O: CSC(O)C([O-])C=O, 72.9
- C=C(C)C([O])C(O)C=O: C=C(C)C([O-])C(O)C=O, 73.0
- COC(O)C([O])C=O: COC(O)C([O-])C=O, 73.3
- [O]C(C=O)C(=O)CF: O=CC([O-])C(=O)CF, 73.5
- [O]C(CF)C(=O)CO: O=C(CO)C([O-])CF, 74.3
- C=CC(O)C([O])C=O: C=CC(O)C([O-])C=O, 75.1
- CP(C)C(O)C([O])C=O: CP(C)C(O)C([O-])C=O, 75.9
- NC(=O)C(O)C([O])C=O: NC(=O)C(O)C([O-])C=O, 78.1
- NC(=O)C([O])C(O)C=O: NC(=O)C([O-])C(O)C=O, 78.4
- [NH]C(=O)C(O)C(O)C=O: [NH-]C(=O)C(O)C(O)C=O, 89.7